Proton affinities (computed, gas phase, 298.15 K, ±0.02 eV)

N#CCC1C=C(C(F)F)C1

ion formed: atom | proton affinity (eV)
[NH+]#CCC1C=C(C(F)F)C1: N | 8.235

N#Cc1ccc(C2C=C(Cl)C2)cc1

[NH+]#Cc1ccc(C2C=C(Cl)C2)cc1: N | 8.514

NC(=O)C1=CC(F)C1

NC(=[OH+])C1=CC(F)C1: O | 8.972